# Computed conformers (gas phase, atoms numbered as in the SMILES, hydrogens last, ±0.4 kJ/mol)

## F[C@H]1CC[C@@H](NC[C@H]2NC[C@H]3CC[C@H]3CO2)C1

| conformer | shape | ΔE (kJ/mol) |
| --- | --- | --- |
| 1 | C4-C5-N6-C7 -79°; C5-N6-C7-C8 -172°; N6-C7-C8-N9 62° | 0.00 |
| 2 | C4-C5-N6-C7 -73°; C5-N6-C7-C8 92°; N6-C7-C8-N9 52°; hydrogen bond N9-H···N6 2.25 Å | 1.74 |
| 3 | C4-C5-N6-C7 -173°; C5-N6-C7-C8 167°; N6-C7-C8-N9 177° | 6.32 |
| 4 | C4-C5-N6-C7 -79°; C5-N6-C7-C8 -68°; N6-C7-C8-N9 -175° | 6.41 |
| 5 | C4-C5-N6-C7 -159°; C5-N6-C7-C8 -64°; N6-C7-C8-N9 -177° | 11.69 |

## CC(C)(C)C/C=C/C(=O)O

| conformer | shape | ΔE (kJ/mol) |
| --- | --- | --- |
| 1 | C1-C2-C5-C6 -60°; C2-C5-C6-C7 -115°; C6-C7-C8-O9 0°; C7-C8-O10-H24 180° | 0.00 |
| 2 | C1-C2-C5-C6 -180°; C2-C5-C6-C7 -116°; C6-C7-C8-O9 -180°; C7-C8-O10-H24 180° | 1.23 |
| 3 | C1-C2-C5-C6 -62°; C2-C5-C6-C7 0°; C6-C7-C8-O9 0°; C7-C8-O10-H24 -180° | 13.52 |
| 4 | C1-C2-C5-C6 62°; C2-C5-C6-C7 0°; C6-C7-C8-O9 180°; C7-C8-O10-H24 -180° | 15.27 |
| 5 | C1-C2-C5-C6 -180°; C2-C5-C6-C7 -115°; C6-C7-C8-O9 1°; C7-C8-O10-H24 0° | 21.99 |

## CC(C)(C)C/C=C\C(=O)O

| conformer | shape | ΔE (kJ/mol) |
| --- | --- | --- |
| 1 | C1-C2-C5-C6 -64°; C2-C5-C6-C7 106°; C6-C7-C8-O9 -3°; C7-C8-O10-H24 180° | 0.00 |
| 2 | C1-C2-C5-C6 57°; C2-C5-C6-C7 110°; C6-C7-C8-O9 175°; C7-C8-O10-H24 -180° | 6.38 |

## CC(C)[C@]1(N(C)[Si](C)(C)C)CN[C@H](O)C1

| conformer | shape | ΔE (kJ/mol) |
| --- | --- | --- |
| 1 | C1-C2-C4-N5 176°; C2-C4-N5-C6 57°; C4-N5-Si7-C8 -74°; N12-C13-O14-H39 -47° | 0.00 |
| 2 | C1-C2-C4-N5 -54°; C2-C4-N5-C6 -59°; C4-N5-Si7-C8 -176°; N12-C13-O14-H39 46° | 1.39 |
| 3 | C1-C2-C4-N5 -66°; C2-C4-N5-C6 165°; C4-N5-Si7-C8 -42°; N12-C13-O14-H39 -46° | 2.41 |
| 4 | C1-C2-C4-N5 58°; C2-C4-N5-C6 -100°; C4-N5-Si7-C8 149°; N12-C13-O14-H39 46° | 3.10 |
| 5 | C1-C2-C4-N5 53°; C2-C4-N5-C6 -92°; C4-N5-Si7-C8 5°; N12-C13-O14-H39 -20° | 5.12 |

## CC(C)[C@]1(N(C)[Si](C)(C)C)CN[C@@H](O)C1

| conformer | shape | ΔE (kJ/mol) |
| --- | --- | --- |
| 1 | C1-C2-C4-N5 176°; C2-C4-N5-C6 56°; C4-N5-Si7-C8 168°; N12-C13-O14-H39 174° | 0.00 |
| 2 | C1-C2-C4-N5 161°; C2-C4-N5-C6 -82°; C4-N5-Si7-C8 139°; N12-C13-O14-H39 36° | 3.37 |
| 3 | C1-C2-C4-N5 -176°; C2-C4-N5-C6 58°; C4-N5-Si7-C8 67°; N12-C13-O14-H39 48° | 3.93 |
| 4 | C1-C2-C4-N5 -45°; C2-C4-N5-C6 95°; C4-N5-Si7-C8 -84°; N12-C13-O14-H39 24° | 4.61 |
| 5 | C1-C2-C4-N5 -169°; C2-C4-N5-C6 -164°; C4-N5-Si7-C8 40°; N12-C13-O14-H39 -62° | 10.23 |

## COC(=O)c1cccc(C(=O)OCN)c1

| conformer | shape | ΔE (kJ/mol) |
| --- | --- | --- |
| 1 | C1-O2-C3-O4 0°; O2-C3-C5-C6 -180°; C8-C9-C10-O11 1°; C9-C10-O12-C13 -180°; C10-O12-C13-N14 -72° | 0.00 |
| 2 | C1-O2-C3-O4 0°; O2-C3-C5-C6 0°; C8-C9-C10-O11 1°; C9-C10-O12-C13 -180°; C10-O12-C13-N14 -179° | 6.40 |
| 3 | C1-O2-C3-O4 0°; O2-C3-C5-C6 175°; C8-C9-C10-O11 -4°; C9-C10-O12-C13 -179°; C10-O12-C13-N14 177° | 6.86 |
| 4 | C1-O2-C3-O4 0°; O2-C3-C5-C6 180°; C8-C9-C10-O11 179°; C9-C10-O12-C13 180°; C10-O12-C13-N14 -179° | 7.15 |